Bonds broken and formed (calculated, isolated molecules, 298.15 K, bond dissociation enthalpies in kcal/mol, ±0.5 kcal/mol):

ethylene glycol (OCCO) + bromine (BrBr) -> 2 OCBr; broken C-C in ethylene glycol (OCCO) 85.0, Br-Br in bromine (BrBr) 46.0; formed C-Br in OCBr 68.7, C-Br in OCBr 68.7; ΔH 131.0 - 137.4 = -6.4 kcal/mol

COCC1C(=O)OCC1C + ammonia (N) -> methylamine (CN) + CC1COC(=O)C1CO; broken C-O in COCC1C(=O)OCC1C 84.3, N-H in ammonia (N) 107.2; formed C-N in methylamine (CN) 84.2, O-H in CC1COC(=O)C1CO 107.3; ΔH 191.5 - 191.5 = 0.0 kcal/mol

c1ncc2cc(SCC3CCCCO3)cnc2n1 + chlorine (ClCl) -> ClC1(CSc2cnc3ncncc3c2)CCCCO1 + hydrogen chloride (Cl); broken C-H in c1ncc2cc(SCC3CCCCO3)cnc2n1 92.0, Cl-Cl in chlorine (ClCl) 57.8; formed C-Cl in ClC1(CSc2cnc3ncncc3c2)CCCCO1 82.0, H-Cl in hydrogen chloride (Cl) 103.0; ΔH 149.8 - 185.0 = -35.2 kcal/mol